**Tautomeric equilibria (calculated, isolated molecules, 298.15 K, ±2 kJ/mol)**

tautomer A	tautomer B	ΔH (A to B) (kJ/mol)	ΔG (A to B) (kJ/mol)	B at equilibrium (%)
O=C=CC=Cc1ccc(Cl)cc1	OC#CC=Cc1ccc(Cl)cc1	131.0	125.7	<1